**Effects of one substituent, calculated (isolated molecules, 298.15 K, from a machine-learned potential, ±0.5 kcal/mol)**

Bond dissociation enthalpy:

substituent	molecule	product	bond dissociation enthalpy (kcal/mol)
2-furyl	ClCCCc1ccco1	ClCC[CH]c1ccco1 + [H]	85.8
vinyl	C=CCCCCl	C=C[CH]CCCl + [H]	86.4
isopropenyl	C=C(C)CCCCl	C=C(C)[CH]CCCl + [H]	87.7
4-methoxyphenyl	COc1ccc(CCCCl)cc1	COc1ccc([CH]CCCl)cc1 + [H]	88.4
4-chlorophenyl	ClCCCc1ccc(Cl)cc1	ClCC[CH]c1ccc(Cl)cc1 + [H]	88.8
propynyl	CC#CCCCCl	CC#C[CH]CCCl + [H]	89.4
phenyl	ClCCCc1ccccc1	ClCC[CH]c1ccccc1 + [H]	89.6
ethynyl	C#CCCCCl	C#C[CH]CCCl + [H]	90.0
dimethylamino	CN(C)CCCCl	CN(C)[CH]CCCl + [H]	92.0
amino	NCCCCl	N[CH]CCCl + [H]	92.0
methylthio	CSCCCCl	CS[CH]CCCl + [H]	92.8
acetyl	CC(=O)CCCCl	CC(=O)[CH]CCCl + [H]	93.1
cyano	N#CCCCCl	N#C[CH]CCCl + [H]	94.0
mercapto	SCCCCl	S[CH]CCCl + [H]	94.8
dihydroxyboryl	OB(O)CCCCl	OB(O)[CH]CCCl + [H]	94.9
hydroxy	OCCCCl	O[CH]CCCl + [H]	95.0
methoxycarbonyl	COC(=O)CCCCl	COC(=O)[CH]CCCl + [H]	95.2
carboxy	O=C(O)CCCCl	O=C(O)[CH]CCCl + [H]	95.3
carbamoyl	NC(=O)CCCCl	NC(=O)[CH]CCCl + [H]	95.3
methoxy	COCCCCl	CO[CH]CCCl + [H]	95.5
nitro	O=[N+]([O-])CCCCl	O=[N+]([O-])[CH]CCCl + [H]	97.3
silyl	[SiH3]CCCCl	[SiH3][CH]CCCl + [H]	98.0
chloro	ClCCCCl	Cl[CH]CCCl + [H]	98.2
cyclobutyl	ClCCCC1CCC1	ClCC[CH]C1CCC1 + [H]	98.4
acetoxy	CC(=O)OCCCCl	CC(=O)O[CH]CCCl + [H]	98.5
chloromethyl	ClCCCCCl	ClC[CH]CCCl + [H]	98.6
methyl	CCCCCl	C[CH]CCCl + [H]	99.1
aminomethyl	NCCCCCl	NC[CH]CCCl + [H]	99.1
tert-butyl	CC(C)(C)CCCCl	CC(C)(C)[CH]CCCl + [H]	99.2
ethyl	CCCCCCl	CC[CH]CCCl + [H]	99.3
benzyl	ClCCCCc1ccccc1	ClCC[CH]Cc1ccccc1 + [H]	99.3
bromo	ClCCCBr	ClCC[CH]Br + [H]	99.4
trifluoromethoxy	FC(F)(F)OCCCCl	FC(F)(F)O[CH]CCCl + [H]	99.6
hydroxymethyl	OCCCCCl	OC[CH]CCCl + [H]	99.8
methoxymethyl	COCCCCCl	COC[CH]CCCl + [H]	100.2
fluoro	FCCCCl	F[CH]CCCl + [H]	100.2
carboxymethyl	O=C(O)CCCCCl	O=C(O)C[CH]CCCl + [H]	100.6
methylsulfonyl	CS(=O)(=O)CCCCl	CS(=O)(=O)[CH]CCCl + [H]	101.0
H	CCCCl	[CH2]CCCl + [H]	101.9
trifluoromethyl	FC(F)(F)CCCCl	FC(F)(F)[CH]CCCl + [H]	102.5

substituent	molecule	product	bond dissociation enthalpy (kcal/mol)
4-cyanophenyl	CC(=O)CC(=O)C(=O)Cc1ccc(C#N)cc1	CC(=O)CC(=O)[C]=O + [CH2]c1ccc(C#N)cc1	70.4
amino	CC(=O)CC(=O)C(=O)CN	CC(=O)CC(=O)[C]=O + [CH2]N	76.6
chloro	CC(=O)CC(=O)C(=O)CCl	CC(=O)CC(=O)[C]=O + [CH2]Cl	78.3
nitro	CC(=O)CC(=O)C(=O)C[N+](=O)[O-]	CC(=O)CC(=O)[C]=O + [CH2][N+](=O)[O-]	78.6
phenoxy	CC(=O)CC(=O)C(=O)COc1ccccc1	CC(=O)CC(=O)[C]=O + [CH2]Oc1ccccc1	79.0
chloromethyl	CC(=O)CC(=O)C(=O)CCCl	CC(=O)CC(=O)[C]=O + [CH2]CCl	82.6
H	CC(=O)CC(=O)C(C)=O	CC(=O)CC(=O)[C]=O + [CH3]	84.4
2-oxopropyl	CC(=O)CCC(=O)C(=O)CC(C)=O	[CH2]CC(C)=O + CC(=O)CC(=O)[C]=O	84.5
2-hydroxyethyl	CC(=O)CC(=O)C(=O)CCCO	CC(=O)CC(=O)[C]=O + [CH2]CCO	85.7

Deprotonation enthalpy:

substituent	molecule	product	deprotonation enthalpy (kcal/mol)
nitro	O=[N+]([O-])CCc1cccc([N+](=O)[O-])c1	O=[N+]([O-])[CH-]Cc1cccc([N+](=O)[O-])c1	343.5
formyl	O=CCCc1cccc([N+](=O)[O-])c1	O=C[CH-]Cc1cccc([N+](=O)[O-])c1	349.7
acetyl	CC(=O)CCc1cccc([N+](=O)[O-])c1	CC(=O)[CH-]Cc1cccc([N+](=O)[O-])c1	352.6
carboxy	O=C(O)CCc1cccc([N+](=O)[O-])c1	O=C(O)[CH-]Cc1cccc([N+](=O)[O-])c1	355.5
methylsulfonyl	CS(=O)(=O)CCc1cccc([N+](=O)[O-])c1	CS(=O)(=O)[CH-]Cc1cccc([N+](=O)[O-])c1	357.8
methoxycarbonyl	COC(=O)CCc1cccc([N+](=O)[O-])c1	COC(=O)[CH-]Cc1cccc([N+](=O)[O-])c1	358.6
carbamoyl	NC(=O)CCc1cccc([N+](=O)[O-])c1	NC(=O)[CH-]Cc1cccc([N+](=O)[O-])c1	361.2
cyano	N#CCCc1cccc([N+](=O)[O-])c1	N#C[CH-]Cc1cccc([N+](=O)[O-])c1	361.6